Computed reaction thermochemistry (gas phase, 298.15 K, ±0.6 kcal/mol)

{"reaction": "CSC1CCN(C#N)C1 + ClCl ⇌ CSC1CC(Cl)N(C#N)C1 + Cl", "type": "chlorination of a saturated carbon", "delta_h_kcal_per_mol": -32.0, "delta_g_kcal_per_mol": -31.8}
{"reaction": "CSC1CCN(C#N)C1 + ClCl ⇌ CSC1(Cl)CCN(C#N)C1 + Cl", "type": "chlorination of a saturated carbon", "delta_h_kcal_per_mol": -30.2, "delta_g_kcal_per_mol": -29.2}
{"reaction": "CSC1CCN(C#N)C1 + OO ⇌ CS(=O)C1CCN(C#N)C1 + O", "type": "oxidation of the sulfur atom with hydrogen peroxide", "delta_h_kcal_per_mol": -51.3, "delta_g_kcal_per_mol": -50.1}
{"reaction": "CSC1CCN(C#N)C1 + O ⇌ CSC1CCN(C(N)=O)C1", "type": "addition of water to the C≡N bond", "delta_h_kcal_per_mol": -31.8, "delta_g_kcal_per_mol": -20.2}